## Computed reaction energies (isolated molecules, 298.15 K, machine-learned potential, ±0.03 eV)

reaction: type | ΔH (eV) | Gibbs energy of reaction (eV) | log10 K
- C=CC1CCN(S(C)(=O)=O)C(=O)C1 + Br ⇌ CC(Br)C1CCN(S(C)(=O)=O)C(=O)C1: addition of hydrogen bromide to the C=C bond | -0.840 | -0.373 | 6.3
- C=CC1CCN(S(C)(=O)=O)C(=O)C1 + ClCl ⇌ C=CC1CCN(S(=O)(=O)CCl)C(=O)C1 + Cl: chlorination of a saturated carbon | -1.042 | -1.029 | 17.4
- C=CC1CCN(S)C(=O)C1 + [H][H] ⇌ CCC1CCN(S)C(=O)C1: hydrogenation of the C=C bond | -1.317 | -0.963 | 16.3
- C=CC1CCN(S)C(=O)C1 + Br ⇌ CC(Br)C1CCN(S)C(=O)C1: addition of hydrogen bromide to the C=C bond | -0.833 | -0.373 | 6.3
- C=CC1CCN(SC)C(=O)C1 + BrBr ⇌ CSN1CCC(C(Br)CBr)CC1=O: addition of bromine to the C=C bond | -1.279 | -0.752 | 12.7
- C=CC1CCN(SC)C(=O)C1 + C ⇌ C=C + CSN1CCC(C)CC1=O: exchange of groups with methane | 0.193 | 0.161 | -2.7
- C=CC1CCN(c2ccccc2)C(=O)C1 + ClCl ⇌ C=CC1(Cl)CCN(c2ccccc2)C(=O)C1 + Cl: chlorination of a saturated carbon | -1.385 | -1.349 | 22.8
- C=CC1CCN(c2ccccc2)C(=O)C1 + O[N+](=O)[O-] ⇌ C=CC1CCN(c2cccc([N+](=O)[O-])c2)C(=O)C1 + O: nitration of the aromatic ring with nitric acid | -1.354 | -1.279 | 21.6
- C=CN1CCC(C#N)CC1=O + O ⇌ CC(O)N1CCC(C#N)CC1=O: addition of water to the C=C bond | -0.588 | -0.083 | 1.4
- C=CN1CCC(C#N)CC1=O + C ⇌ C#N + C=CN1CCC(C)CC1=O: exchange of groups with methane | 0.292 | 0.282 | -4.8
- C=CN1CCC(C(=O)O)CC1=O + C=CC=C ⇌ O=C(O)C1CCN(C2CC=CCC2)C(=O)C1: Diels-Alder reaction with 1,3-butadiene | -1.520 | -0.875 | 14.8
- C=CN1CCC(C(=O)O)CC1=O + Br ⇌ CC(Br)N1CCC(C(=O)O)CC1=O: addition of hydrogen bromide to the C=C bond | -0.714 | -0.242 | 4.1
- C=CN1CCC(C(=O)OC)CC1=O + Br ⇌ COC(=O)C1CCN(CCBr)C(=O)C1: addition of hydrogen bromide to the C=C bond | -0.622 | -0.146 | 2.5
- C=CN1CCC(C(=O)OC)CC1=O + BrBr ⇌ COC(=O)C1CCN(C(Br)CBr)C(=O)C1: addition of bromine to the C=C bond | -1.179 | -0.643 | 10.9
- C=CN1CCC(C(C)=O)CC1=O + BrBr ⇌ CC(=O)C1CCN(C(Br)CBr)C(=O)C1: addition of bromine to the C=C bond | -1.169 | -0.660 | 11.1
- C=CN1CCC(C(C)=O)CC1=O + CO ⇌ C=CN1CCC(C(C)(O)OC)CC1=O: addition of methanol to the carbonyl group | -0.391 | 0.215 | -3.6
- C=CN1CCC(C(F)(F)F)CC1=O + C ⇌ C=CN1CCC(C)CC1=O + FC(F)F: exchange of groups with methane | 0.341 | 0.266 | -4.5
- C=CN1CCC(C(F)(F)F)CC1=O + O ⇌ CC(O)N1CCC(C(F)(F)F)CC1=O: addition of water to the C=C bond | -0.583 | -0.074 | 1.2
- C=CN1CCC(C(N)=O)CC1=O + [H][H] ⇌ CCN1CCC(C(N)=O)CC1=O: hydrogenation of the C=C bond | -1.194 | -0.827 | 14.0
- C=CN1CCC(C(N)=O)CC1=O + Cl ⇌ NC(=O)C1CCN(CCCl)C(=O)C1: addition of hydrogen chloride to the C=C bond | -0.520 | -0.079 | 1.3
- C=CN1CCC(C)CC1=O + Cl ⇌ CC1CCN(CCCl)C(=O)C1: addition of hydrogen chloride to the C=C bond | -0.522 | -0.064 | 1.1
- C=CN1CCC(C)CC1=O + O ⇌ CC1CCN(C(C)O)C(=O)C1: addition of water to the C=C bond | -0.555 | -0.067 | 1.1
- C=CN1CCC(CC)CC1=O + ClCl ⇌ C=CN1CCC(C(C)Cl)CC1=O + Cl: chlorination of a saturated carbon | -1.357 | -1.321 | 22.3
- C=CN1CCC(CC)CC1=O + [H][H] ⇌ CCC1CCN(CC)C(=O)C1: hydrogenation of the C=C bond | -1.162 | -0.804 | 13.6